Deprotonation enthalpies (computed, isolated molecules, 298.15 K, from a machine-learned potential, ±2 kJ/mol)

**c1ccc(C2CCNC2)cc1**

ion formed,atom,deprotonation enthalpy (kJ/mol)
c1ccc(C2CC[N-]C2)cc1,N,1605

**COc1cc(O)cc2c(C#N)nccc12**

ion formed,atom,deprotonation enthalpy (kJ/mol)
COc1cc([O-])cc2c(C#N)nccc12,O,1384

**CC(C)CNS(=O)(=O)CC1CC1**

ion formed,atom,deprotonation enthalpy (kJ/mol)
CC(C)C[N-]S(=O)(=O)CC1CC1,N,1447
CC(C)CNS(=O)(=O)[CH-]C1CC1,C,1538

**O=COc1cscc1S**

ion formed,atom,deprotonation enthalpy (kJ/mol)
O=COc1cscc1[S-],S,1382

**CC(=O)OCC(N)=O**

ion formed,atom,deprotonation enthalpy (kJ/mol)
CC(=O)OCC([NH-])=O,N,1484
[CH2-]C(=O)OCC(N)=O,C,1498
CC(=O)O[CH-]C(N)=O,C,1540